## Conformers (calculated, gas phase, atoms numbered as in the SMILES, hydrogens last, ±0.004 eV)

### C[C@H](/C=C/N1[C@H](N)[C@H]1F)[C@H]1CCCCSN1

conformer	shape	energy above the lowest (eV)
1	C1-C2-C3-C4 -100°; C3-C4-N5-C6 47°; N5-C6-N7-H24 85°; C1-C2-C10-C11 -173°	0.000
2	C1-C2-C3-C4 -8°; C3-C4-N5-C6 137°; N5-C6-N7-H24 84°; C1-C2-C10-C11 -65°	0.007
3	C1-C2-C3-C4 116°; C3-C4-N5-C6 132°; N5-C6-N7-H24 -32°; C1-C2-C10-C11 174°	0.069
4	C1-C2-C3-C4 118°; C3-C4-N5-C6 -121°; N5-C6-N7-H24 -33°; C1-C2-C10-C11 178°	0.089
5	C1-C2-C3-C4 118°; C3-C4-N5-C6 131°; N5-C6-N7-H24 -35°; C1-C2-C10-C11 -177°	0.123

### C[C@H](/C=C/N1[C@@H](N)[C@H]1F)[C@H]1CCCCSN1

conformer	shape	energy above the lowest (eV)
1	C1-C2-C3-C4 118°; C3-C4-N5-C6 116°; N5-C6-N7-H24 -76°; C1-C2-C10-C11 169°	0.000
2	C1-C2-C3-C4 117°; C3-C4-N5-C6 -44°; N5-C6-N7-H24 44°; C1-C2-C10-C11 57°	0.001
3	C1-C2-C3-C4 116°; C3-C4-N5-C6 -136°; N5-C6-N7-H24 45°; C1-C2-C10-C11 -65°	0.068
4	C1-C2-C3-C4 -14°; C3-C4-N5-C6 -144°; N5-C6-N7-H24 45°; C1-C2-C10-C11 171°	0.103
5	C1-C2-C3-C4 127°; C3-C4-N5-C6 -148°; N5-C6-N7-H24 45°; C1-C2-C10-C11 56°	0.116